## Reaction thermochemistry, computed (isolated molecules, 298.15 K, machine-learned potential, ±0.7 kcal/mol)

| reaction | type | reaction enthalpy (kcal/mol) | ΔG (kcal/mol) |
| --- | --- | --- | --- |
| C=CC(N)CC1CCC1 + O → CC(O)C(N)CC1CCC1 | addition of water to the C=C bond | -13.6 | -1.9 |
| C=CC(N)CC1CCC1 + [H][H] → C=CC(N)CCCCC | opening of the four-membered ring with hydrogen | -32.7 | -25.7 |
| C=CC(N)CC1CCC1 + C → C=CCN + CCC1CCC1 | exchange of groups with methane | 5.9 | 3.9 |
| C=CC(N)CC1CCC1 + Cl → CC(Cl)C(N)CC1CCC1 | addition of hydrogen chloride to the C=C bond | -18.0 | -6.8 |
| C=CC(N)CC1CCC1 + ClCl → C=CC(N)CC1(Cl)CCC1 + Cl | chlorination of a saturated carbon | -33.1 | -31.9 |
| C=CC(N)CC1CCC1 + [H][H] → C=CC(N)CC(C)CC | opening of the four-membered ring with hydrogen | -34.2 | -26.9 |
| C=CC(N)CC1CCC1 + ClCl → C=CC(N)CC1CCC1Cl + Cl | chlorination of a saturated carbon | -32.7 | -31.9 |
| C=CC(N)CC1CCC1 + O → NC(CCO)CC1CCC1 | addition of water to the C=C bond | -10.4 | 1.5 |
| C=CCN(C)C(=O)C[N+](=O)[O-] + O → C=CCNC + O=C(O)C[N+](=O)[O-] | hydrolysis of the C(=O)-N bond | 8.6 | 6.5 |
| C=CCN(C)C(=O)C[N+](=O)[O-] + ClCl → C=CCN(C)C(=O)C(Cl)[N+](=O)[O-] + Cl | chlorination of a saturated carbon | -23.1 | -22.2 |
| C=CCN(C)C(=O)C[N+](=O)[O-] + BrBr → CN(CC(Br)CBr)C(=O)C[N+](=O)[O-] | addition of bromine to the C=C bond | -28.1 | -16.4 |
| C=CCN(C)C(=O)C[N+](=O)[O-] + Br → CN(CCCBr)C(=O)C[N+](=O)[O-] | addition of hydrogen bromide to the C=C bond | -18.1 | -6.6 |
| C=CCN(C)C(=O)C[N+](=O)[O-] + C → C=CCN(C)C=O + CC[N+](=O)[O-] | exchange of groups with methane | 1.4 | -1.4 |
| C=CCN(C)C(=O)C[N+](=O)[O-] + O → CC(O)CN(C)C(=O)C[N+](=O)[O-] | addition of water to the C=C bond | -13.1 | -1.6 |
| C=CCN(C)C(=O)C[N+](=O)[O-] + C=CC=C → CN(CC1CC=CCC1)C(=O)C[N+](=O)[O-] | Diels-Alder reaction with 1,3-butadiene | -39.5 | -24.5 |
| C=CCN(C)C(=O)C[N+](=O)[O-] + Cl → CN(CCCCl)C(=O)C[N+](=O)[O-] | addition of hydrogen chloride to the C=C bond | -15.7 | -4.6 |
| CC(C)CSSCc1cccs1 + [H][H] → CC(C)CS + SCc1cccs1 | cleavage of the disulfide with hydrogen | -1.8 | -6.8 |
| CC(C)CSSCc1cccs1 + ClCl → CC(C)CSSCc1sccc1Cl + Cl | chlorination of the aromatic ring | -28.0 | -27.4 |
| CC(C)CSSCc1cccs1 + C → CCC + CCSSCc1cccs1 | exchange of groups with methane | 4.3 | 2.1 |
| CC(C)CSSCc1cccs1 + ClCl → CC(C)(Cl)CSSCc1cccs1 + Cl | chlorination of a saturated carbon | -33.3 | -32.1 |
| CC(C)CSSCc1cccs1 + O[N+](=O)[O-] → CC(C)CSSCc1sccc1[N+](=O)[O-] + O | nitration of the aromatic ring with nitric acid | -29.5 | -27.4 |
| CC(C)CSSCc1cccs1 + ClCl → CC(C)CSSC(Cl)c1cccs1 + Cl | chlorination of a saturated carbon | -27.8 | -27.0 |
| CC(C)CSSCc1cccs1 + O[N+](=O)[O-] → CC(C)CSSCc1cc([N+](=O)[O-])cs1 + O | nitration of the aromatic ring with nitric acid | -29.5 | -27.6 |
| CC(C)CSSCc1cccs1 + ClCl → CC(C)CSSCc1cc(Cl)cs1 + Cl | chlorination of the aromatic ring | -28.0 | -27.4 |
| CCC(O)CCl + O → CCC(O)CO + Cl | exchange of chlorine for hydroxyl | 6.0 | 6.5 |
| CCC(O)CCl → CCC=CCl + O | loss of water | 12.5 | 1.0 |
| CCC(O)CCl + ClCl → OC(CCl)CCCl + Cl | chlorination of a saturated carbon | -28.9 | -28.4 |
| CCC(O)CCl → CCC(=O)CCl + [H][H] | loss of hydrogen from the alcohol | 17.7 | 8.4 |
| CCC(O)CCl → C=C(O)CC + Cl | loss of hydrogen chloride | 10.6 | 0.2 |
| CCC(O)CCl + C → CCC(C)O + CCl | exchange of groups with methane | 5.6 | 4.1 |
| CCC(O)CCl → CC=CCCl + O | loss of water | 11.6 | 0.0 |
| CCC(O)CCl + ClCl → CCC(O)C(Cl)Cl + Cl | chlorination of a saturated carbon | -26.5 | -25.9 |